**Conformers of CS[C@@H](Cl)c1ccc(/C=N/O)cc1NS(=O)(=O)[C@@H]1CS[C@@H](C#N)N1 (computed, gas phase, atoms numbered as in the SMILES, hydrogens last, machine-learned potential, ±0.4 kJ/mol)**

conformer,shape,relative energy (kJ/mol)
1,C1-S2-C3-Cl4 -75°; S2-C3-C5-C6 -108°; C7-C8-C9-N10 0°; C9-N10-O11-H32 179°; C12-C13-N14-S15 -61°,0.0
2,C1-S2-C3-Cl4 59°; S2-C3-C5-C6 118°; C7-C8-C9-N10 -1°; C9-N10-O11-H32 180°; C12-C13-N14-S15 46°,0.2
3,C1-S2-C3-Cl4 59°; S2-C3-C5-C6 107°; C7-C8-C9-N10 -1°; C9-N10-O11-H32 -180°; C12-C13-N14-S15 -24°,4.8
4,C1-S2-C3-Cl4 63°; S2-C3-C5-C6 113°; C7-C8-C9-N10 -176°; C9-N10-O11-H32 -180°; C12-C13-N14-S15 -41°,7.3